Geometry and vibrations of CC(=O)[C@@H](O)CC#N, C5H7NO2, computed (gas phase, Å, at the energy minimum)

15
C5H7NO2
C -1.10 -1.26 0.71
C -0.48 0.06 1.05
O -0.35 0.45 2.19
C 0.00 0.97 -0.07
O 0.49 2.17 0.46
C 1.14 0.34 -0.90
C 0.69 -0.74 -1.78
N 0.31 -1.58 -2.47
H -0.32 -1.97 0.43
H -1.63 -1.64 1.58
H -1.77 -1.17 -0.14
H -0.85 1.17 -0.73
H 0.38 2.08 1.42
H 1.92 -0.02 -0.24
H 1.56 1.14 -1.51

Vibrational wavenumbers, cm⁻¹: 50, 98, 140, 149, 234, 311, 368, 377, 434, 465, 524, 605, 644, 762, 933, 955, 990, 1040, 1083, 1145, 1206, 1223, 1294, 1321, 1378, 1408, 1449, 1470, 1477, 1486, 1769, 2299, 3017, 3054, 3072, 3126, 3127, 3169, 3684
Zero-point energy: 3.182 eV
Entropy at 298.15 K (vibrations below 60 cm^-1 counted as 60): 382.2 J/(mol K)
Rotational constants (GHz): 3.137, 1.590, 1.125